**Calculated conformers (gas phase, atoms numbered as in the SMILES, hydrogens last, ±0.4 kJ/mol)**

CC(=O)Nc1ccc(F)c(C(=O)CCO)c1F:

{"conformer": "1", "shape": "C1-C2-N4-C5 -176°; C2-N4-C5-C6 -2°; C8-C10-C11-O12 129°; C10-C11-C13-C14 177°; C11-C13-C14-O15 64°; hydrogen bond O15-H···O12 2.17 Å", "energy_above_the_lowest_kj_per_mol": 0.00}
{"conformer": "2", "shape": "C1-C2-N4-C5 178°; C2-N4-C5-C6 2°; C8-C10-C11-O12 56°; C10-C11-C13-C14 176°; C11-C13-C14-O15 64°; hydrogen bond O15-H···O12 2.22 Å", "energy_above_the_lowest_kj_per_mol": 3.28}
{"conformer": "3", "shape": "C1-C2-N4-C5 177°; C2-N4-C5-C6 3°; C8-C10-C11-O12 41°; C10-C11-C13-C14 165°; C11-C13-C14-O15 67°; hydrogen bond O15-H···O12 2.14 Å", "energy_above_the_lowest_kj_per_mol": 3.77}
{"conformer": "4", "shape": "C1-C2-N4-C5 177°; C2-N4-C5-C6 3°; C8-C10-C11-O12 -135°; C10-C11-C13-C14 47°; C11-C13-C14-O15 51°", "energy_above_the_lowest_kj_per_mol": 8.74}
{"conformer": "5", "shape": "C1-C2-N4-C5 178°; C2-N4-C5-C6 2°; C8-C10-C11-O12 -136°; C10-C11-C13-C14 47°; C11-C13-C14-O15 51°", "energy_above_the_lowest_kj_per_mol": 8.96}

CC[C@@H]1CC[C@H]2OCNC[C@@]2(Cc2cccc3nccnc23)CC1:

{"conformer": "1", "shape": "C1-C2-C3-C4 -58°; C10-C11-C12-C13 61°; C11-C12-C13-C14 87°; C5 on C6 axial; C12 on C11 axial; C23 on C11 equatorial; hydrogen bond N9-H···N21 2.21 Å", "energy_above_the_lowest_kj_per_mol": 0.00}
{"conformer": "2", "shape": "C1-C2-C3-C4 69°; C10-C11-C12-C13 -178°; C11-C12-C13-C14 86°; C5 on C6 axial; C12 on C11 axial; C23 on C11 equatorial", "energy_above_the_lowest_kj_per_mol": 5.57}
{"conformer": "3", "shape": "C1-C2-C3-C4 -164°; C10-C11-C12-C13 62°; C11-C12-C13-C14 88°; C5 on C6 axial; C12 on C11 axial; C23 on C11 equatorial; hydrogen bond N9-H···N21 2.17 Å", "energy_above_the_lowest_kj_per_mol": 11.26}
{"conformer": "4", "shape": "C1-C2-C3-C4 72°; C10-C11-C12-C13 61°; C11-C12-C13-C14 87°; C5 on C6 axial; C12 on C11 axial; C23 on C11 equatorial; hydrogen bond N9-H···N21 2.15 Å", "energy_above_the_lowest_kj_per_mol": 15.72}
{"conformer": "5", "shape": "C1-C2-C3-C4 -167°; C10-C11-C12-C13 179°; C11-C12-C13-C14 86°; C5 on C6 axial; C12 on C11 axial; C23 on C11 equatorial", "energy_above_the_lowest_kj_per_mol": 15.97}

C#C/C=C/Oc1ccccc1:

{"conformer": "1", "shape": "C3-C4-O5-C6 -156°; C4-O5-C6-C7 31°", "energy_above_the_lowest_kj_per_mol": 0.00}
{"conformer": "2", "shape": "C3-C4-O5-C6 1°; C4-O5-C6-C7 90°", "energy_above_the_lowest_kj_per_mol": 1.43}
{"conformer": "3", "shape": "C3-C4-O5-C6 179°; C4-O5-C6-C7 92°", "energy_above_the_lowest_kj_per_mol": 6.78}

C[C@@H](c1ccccc1)[C@H]1CCCc2scnc2C1:

{"conformer": "1", "shape": "C1-C2-C3-C4 58°; C1-C2-C9-C10 48°", "energy_above_the_lowest_kj_per_mol": 0.00}
{"conformer": "2", "shape": "C1-C2-C3-C4 -136°; C1-C2-C9-C10 167°", "energy_above_the_lowest_kj_per_mol": 3.40}
{"conformer": "3", "shape": "C1-C2-C3-C4 -156°; C1-C2-C9-C10 -61°", "energy_above_the_lowest_kj_per_mol": 3.69}
{"conformer": "4", "shape": "C1-C2-C3-C4 68°; C1-C2-C9-C10 55°", "energy_above_the_lowest_kj_per_mol": 5.62}
{"conformer": "5", "shape": "C1-C2-C3-C4 -131°; C1-C2-C9-C10 166°", "energy_above_the_lowest_kj_per_mol": 8.77}

CO[C@@H]1COC(=O)[C@@H]1C(=O)O:

{"conformer": "1", "shape": "C1-O2-C3-C4 -89°; C6-C8-C9-O10 -165°; C8-C9-O11-H19 -3°; hydrogen bond O11-H···O7 1.82 Å", "energy_above_the_lowest_kj_per_mol": 0.00}
{"conformer": "2", "shape": "C1-O2-C3-C4 -168°; C6-C8-C9-O10 143°; C8-C9-O11-H19 -178°", "energy_above_the_lowest_kj_per_mol": 3.95}
{"conformer": "3", "shape": "C1-O2-C3-C4 60°; C6-C8-C9-O10 -165°; C8-C9-O11-H19 -1°; hydrogen bond O11-H···O7 1.80 Å", "energy_above_the_lowest_kj_per_mol": 10.02}
{"conformer": "4", "shape": "C1-O2-C3-C4 -69°; C6-C8-C9-O10 -43°; C8-C9-O11-H19 179°", "energy_above_the_lowest_kj_per_mol": 10.09}
{"conformer": "5", "shape": "C1-O2-C3-C4 -83°; C6-C8-C9-O10 162°; C8-C9-O11-H19 -178°", "energy_above_the_lowest_kj_per_mol": 13.33}

CO[C@@H]1COC(=O)[C@H]1C(=O)O:

{"conformer": "1", "shape": "C1-O2-C3-C4 -167°; C6-C8-C9-O10 145°; C8-C9-O11-H19 12°; hydrogen bond O11-H···O7 1.83 Å", "energy_above_the_lowest_kj_per_mol": 0.00}
{"conformer": "2", "shape": "C1-O2-C3-C4 -81°; C6-C8-C9-O10 137°; C8-C9-O11-H19 10°; hydrogen bond O11-H···O7 1.96 Å", "energy_above_the_lowest_kj_per_mol": 6.39}
{"conformer": "3", "shape": "C1-O2-C3-C4 -172°; C6-C8-C9-O10 -117°; C8-C9-O11-H19 -177°", "energy_above_the_lowest_kj_per_mol": 8.87}
{"conformer": "4", "shape": "C1-O2-C3-C4 -76°; C6-C8-C9-O10 87°; C8-C9-O11-H19 176°", "energy_above_the_lowest_kj_per_mol": 9.12}